Computed geometry (isolated molecules, Å, at the energy minimum):

CC(C)CC(=O)N(C)CC=O, C8H15NO2:

Rotational constants (GHz): 2.124, 0.567, 0.548

26
C8H15NO2
H 1.73 1.22 -1.25
H -1.56 -1.82 0.03
H 2.82 0.40 -0.13
N 1.04 1.15 0.72
C -1.49 -1.18 -0.86
H 2.65 2.16 -0.09
H 2.36 0.86 3.89
H 1.89 2.52 2.04
H -3.63 -0.84 -0.95
H -1.36 -1.44 -3.00
C -1.46 -2.06 -2.10
H 0.41 1.75 2.61
H -2.38 -2.64 -2.20
C 2.12 1.22 -0.24
H 0.66 -1.04 -0.92
C -0.01 0.27 0.60
O -0.74 0.04 1.55
C 1.34 1.58 2.06
H -0.62 -2.75 -2.08
C -0.20 -0.38 -0.75
C 2.15 0.57 2.85
H -2.75 0.35 0.02
H -2.66 0.40 -1.75
O 2.56 -0.46 2.38
H -0.17 0.37 -1.54
C -2.71 -0.26 -0.88

CC(C)CC(=O)N(C)CCO, C8H17NO2:

Rotational constants (GHz): 2.026, 0.562, 0.507

28
C8H17NO2
H -0.79 0.06 -1.56
H -2.76 2.45 -0.99
C -0.48 -2.30 -0.41
H -0.02 -2.61 -1.35
H 1.53 2.00 -1.02
C -0.63 2.07 -0.80
C -1.83 2.63 -1.54
C 0.66 2.36 -1.56
H -1.73 3.71 -1.68
H -1.80 0.37 -0.17
H 0.94 -0.33 2.71
H -1.93 2.18 -2.52
C 0.22 -0.04 0.34
H 0.78 3.43 -1.72
O 0.89 0.67 1.09
H 2.30 -1.30 1.08
C 1.45 -1.98 1.11
H 0.63 1.89 -2.55
H 1.89 -2.81 3.01
H -1.44 -1.84 -0.63
H -0.67 -3.18 0.20
H 0.19 -2.90 2.58
H 1.73 -2.91 0.62
C 1.07 -2.26 2.55
H -0.56 2.53 0.19
N 0.36 -1.38 0.33
O 0.82 -1.09 3.29
C -0.81 0.57 -0.59

CC(C)CC(=O)N(C)CCc1ccccc1, C14H21NO:

Rotational constants (GHz): 0.837, 0.340, 0.292

37
C14H21NO
H 2.61 -1.51 -2.15
C -1.04 -0.55 1.63
H 4.30 0.32 -2.11
H -1.95 -1.82 -0.49
H -2.76 0.90 -1.56
H 1.69 0.73 -0.32
H -0.59 1.91 0.25
C -2.81 1.28 2.72
H -4.05 0.85 1.03
H 0.21 -0.13 3.32
H 4.89 -1.07 -1.21
H 0.37 2.33 -1.19
C 2.73 -0.91 -1.25
C -2.23 -0.28 0.96
C -2.51 -0.89 -0.38
C -0.73 0.09 2.82
H 1.94 0.94 -2.04
N -0.74 0.56 -1.39
H -3.51 1.99 3.15
C 2.53 -1.82 -0.04
C 0.28 -0.31 -1.57
O 0.08 -1.45 -1.97
H -3.57 -1.12 -0.49
H -1.38 2.53 -1.21
C 4.13 -0.30 -1.23
C 1.69 0.20 -1.28
H -1.37 1.51 4.30
H -0.35 -1.27 1.20
H 3.30 -2.59 -0.01
H 1.56 -2.31 -0.08
C -0.57 1.90 -0.85
H 2.60 -1.24 0.88
H 4.26 0.33 -0.34
C -2.10 0.04 -1.53
C -3.12 0.64 1.53
C -1.61 1.01 3.37
H -2.17 -0.50 -2.47

CC(C)CC(=O)N(C)CCl, C7H14ClNO:

Rotational constants (GHz): 1.683, 0.636, 0.505

24
C7H14ClNO
H 0.85 -2.05 -2.62
C 1.76 -1.64 -2.20
H 2.13 1.10 -0.30
C -0.06 0.31 0.51
Cl 3.44 -0.68 0.51
H -1.69 -0.83 1.28
H 0.12 1.32 0.14
H -1.32 2.06 2.22
H 2.31 -2.43 -1.69
H -2.55 0.95 2.81
H -2.47 0.18 -0.85
O -0.60 -1.55 -0.91
H -0.85 0.62 3.12
C 2.47 0.19 -0.77
H -3.51 0.66 0.49
C -2.50 0.74 0.08
H 3.18 0.41 -1.56
C 0.20 -0.69 -0.60
H -2.32 1.79 -0.14
H 2.38 -1.22 -2.99
C -1.48 0.22 1.08
H 0.67 0.12 1.30
C -1.55 1.00 2.38
N 1.40 -0.58 -1.28

CC(C)CC(=O)N(C)CO, C7H15NO2:

Rotational constants (GHz): 2.594, 0.683, 0.613

25
C7H15NO2
H 3.66 -1.16 0.56
C -2.98 1.04 0.01
H -2.39 -1.54 -0.79
H -3.36 0.31 0.73
C -0.63 0.28 0.35
C -1.73 0.52 -0.69
H 2.22 -1.26 2.39
O 0.95 0.26 -1.46
H -3.77 1.23 -0.72
C -2.03 -0.76 -1.46
C 0.73 0.02 -0.28
O 3.60 0.59 -0.43
H -1.36 1.27 -1.39
H -0.53 1.15 1.00
H 2.22 0.51 2.29
C 1.71 -0.40 1.96
H 2.86 -1.23 -1.03
H -1.15 -1.13 -1.98
C 3.00 -0.64 -0.13
H 0.70 -0.38 2.35
H -2.81 -0.58 -2.21
N 1.71 -0.50 0.52
H -2.78 1.97 0.54
H 3.07 0.97 -1.13
H -0.91 -0.56 0.99

CC(C)CC(=O)N(C)C[N+](=O)[O-], C7H14N2O3:

Rotational constants (GHz): 1.876, 0.480, 0.444

26
C7H14N2O3
O -0.77 -2.24 -2.03
N -1.85 -2.48 -1.53
O -2.52 -3.49 -1.70
C -1.75 0.67 -1.59
C 1.52 0.67 1.30
H 1.95 -1.36 0.68
C 2.25 2.00 1.45
C -2.47 -1.44 -0.59
H -1.52 1.67 -1.24
H 3.11 1.90 2.12
H 1.14 0.36 2.28
O -0.53 -1.24 1.20
H -2.54 -1.95 0.37
C 2.46 -0.40 0.78
H 0.67 1.00 -0.65
H -2.76 0.68 -1.98
H 2.63 2.34 0.48
H 3.30 -0.54 1.46
H -1.06 0.40 -2.40
C -0.64 -0.32 0.41
H -0.24 1.75 0.65
H 2.86 -0.12 -0.20
C 0.32 0.85 0.38
H -3.45 -1.25 -1.01
N -1.69 -0.28 -0.49
H 1.60 2.78 1.85